Calculated reaction energies (gas phase, 298.15 K, ±0.019 to 0.04 eV)

| reaction | type | heat of reaction (eV) | Gibbs energy of reaction (eV) |
| --- | --- | --- | --- |
| Cc1ccc(C2CC2C2CO2)cc1 + hydrogen ([H][H]) → Cc1ccc(CCCC2CO2)cc1 | opening of the three-membered ring with hydrogen | -1.441 | -1.105 |
| Cc1ccc(C2CC2C2CO2)cc1 + nitric acid (O[N+](=O)[O-]) → Cc1ccc(C2CC2C2CO2)c([N+](=O)[O-])c1 + water (O) | nitration of the aromatic ring with nitric acid | -1.252 | -1.182 |
| Cc1ccc(C2CC2C2CO2)cc1 + chlorine (ClCl) → Cc1ccc(C2(Cl)CC2C2CO2)cc1 + hydrogen chloride (Cl) | chlorination of a saturated carbon | -1.183 | -1.164 |
| Cc1ccc(C2CC2C2CO2)cc1 + water (O) → Cc1ccc(C2CC2C(O)CO)cc1 | opening of the epoxide with water | -0.946 | -0.493 |
| COCCCCCS + chlorine (ClCl) → COC(Cl)CCCCS + hydrogen chloride (Cl) | chlorination of a saturated carbon | -1.509 | -1.427 |
| COCCCCCS + chlorine (ClCl) → SCCCCCOCCl + hydrogen chloride (Cl) | chlorination of a saturated carbon | -1.365 | -1.332 |
| COCCCCCS + methane (C) → CCCOC + CCCS | exchange of groups with methane | 0.119 | 0.036 |
| COCCCCCS + methane (C) → CCCCCS + dimethyl ether (COC) | exchange of groups with methane | 0.249 | 0.181 |
| CC(=O)CN(C)C(=O)CC(=O)O + water (O) → CN(CC(C)(O)O)C(=O)CC(=O)O | hydration of the carbonyl group | -0.308 | 0.229 |
| CC(=O)CN(C)C(=O)CC(=O)O + water (O) → CNCC(C)=O + malonic acid (O=C(O)CC(=O)O) | hydrolysis of the C(=O)-N bond | 0.403 | 0.315 |
| CC(=O)CN(C)C(=O)CC(=O)O + methylamine (CN) → CNC(=O)CC(=O)N(C)CC(C)=O + water (O) | condensation of the acid with methylamine | -0.366 | -0.333 |
| CC(=O)CN(C)C(=O)CC(=O)O + methanol (CO) → COC(C)(O)CN(C)C(=O)CC(=O)O | addition of methanol to the carbonyl group | -0.468 | 0.145 |
| CC#CC=[O+][O-] + hydrogen ([H][H]) → CC=CC=[O+][O-] | hydrogenation of the C#C bond to C=C | -1.946 | -1.518 |
| CC#CC=[O+][O-] + chlorine (ClCl) → [O-][O+]=CC#CCCl + hydrogen chloride (Cl) | chlorination of a saturated carbon | -0.926 | -0.895 |
| CC#CC=[O+][O-] + methane (C) → C=[O+][O-] + CC#CC | exchange of groups with methane | 0.405 | 0.375 |
| CC#CC=[O+][O-] + methane (C) → C#CC=[O+][O-] + ethane (CC) | exchange of groups with methane | 0.417 | 0.430 |
| CC1CC(O)C(=O)O1 → CC1CC(=O)C(=O)O1 + hydrogen ([H][H]) | loss of hydrogen from the alcohol | 1.009 | 0.618 |
| CC1CC(O)C(=O)O1 + chlorine (ClCl) → O=C1OC(CCl)CC1O + hydrogen chloride (Cl) | chlorination of a saturated carbon | -1.141 | -1.128 |
| CC1CC(O)C(=O)O1 + chlorine (ClCl) → CC1OC(=O)C(O)C1Cl + hydrogen chloride (Cl) | chlorination of a saturated carbon | -1.155 | -1.121 |
| CC1CC(O)C(=O)O1 → CC1C=CC(=O)O1 + water (O) | loss of water | 0.294 | -0.191 |
| CSC(CC(C)(C)C)C(=O)NCC(C)=O + hydrogen peroxide (OO) → CC(=O)CNC(=O)C(CC(C)(C)C)S(C)=O + water (O) | oxidation of the sulfur atom with hydrogen peroxide | -2.346 | -2.279 |
| CSC(CC(C)(C)C)C(=O)NCC(C)=O + methylamine (CN) → CN=C(C)CNC(=O)C(CC(C)(C)C)SC + water (O) | imine formation with methylamine | -0.071 | 0.000 |
| CSC(CC(C)(C)C)C(=O)NCC(C)=O + methanol (CO) → COC(C)(O)CNC(=O)C(CC(C)(C)C)SC | addition of methanol to the carbonyl group | -0.346 | 0.294 |
| CSC(CC(C)(C)C)C(=O)NCC(C)=O + methane (C) → neopentane (CC(C)(C)C) + CSC(C)C(=O)NCC(C)=O | exchange of groups with methane | 0.048 | -0.020 |
| C=CC(C)CCS(C)(=O)=O + chlorine (ClCl) → C=CC(C)CCS(=O)(=O)CCl + hydrogen chloride (Cl) | chlorination of a saturated carbon | -1.002 | -0.973 |
| C=CC(C)CCS(C)(=O)=O + water (O) → CC(CCO)CCS(C)(=O)=O | addition of water to the C=C bond | -0.279 | 0.196 |
| C=CC(C)CCS(C)(=O)=O + hydrogen bromide (Br) → CC(Br)C(C)CCS(C)(=O)=O | addition of hydrogen bromide to the C=C bond | -0.822 | -0.334 |
| C=CC(C)CCS(C)(=O)=O + hydrogen chloride (Cl) → CC(Cl)C(C)CCS(C)(=O)=O | addition of hydrogen chloride to the C=C bond | -0.725 | -0.248 |
| COC(=O)C1C=C1C=O + water (O) → COC(=O)C1CC1(O)C=O | addition of water to the C=C bond | -1.688 | -1.136 |
| COC(=O)C1C=C1C=O + hydrogen peroxide (OO) → COC(=O)C1C=C1C(=O)O + water (O) | oxidation of the C(=O)-H group with hydrogen peroxide | -3.742 | -3.680 |
| COC(=O)C1C=C1C=O + hydrogen ([H][H]) → COC(=O)C1CC1C=O | hydrogenation of the C=C bond | -2.461 | -2.051 |
| COC(=O)C1C=C1C=O + methane (C) → CC1C=C1C=O + methyl formate (COC=O) | exchange of groups with methane | 0.447 | 0.356 |
| CSc1n[nH]c(C(F)(F)F)n1 + hydrogen peroxide (OO) → CS(=O)c1n[nH]c(C(F)(F)F)n1 + water (O) | oxidation of the sulfur atom with hydrogen peroxide | -1.902 | -1.840 |
| CSc1n[nH]c(C(F)(F)F)n1 + methane (C) → CSc1n[nH]c(C)n1 + fluoroform (FC(F)F) | exchange of groups with methane | -0.114 | -0.215 |
| CSc1n[nH]c(C(F)(F)F)n1 + chlorine (ClCl) → FC(F)(F)c1nc(SCCl)n[nH]1 + hydrogen chloride (Cl) | chlorination of a saturated carbon | -1.097 | -1.059 |
| C=CCC(N)CN(C)C + bromine (BrBr) → CN(C)CC(N)CC(Br)CBr | addition of bromine to the C=C bond | -1.262 | -0.749 |
| C=CCC(N)CN(C)C + methane (C) → propene (C=CC) + CC(N)CN(C)C | exchange of groups with methane | 0.102 | 0.016 |
| C=CCC(N)CN(C)C + water (O) → CC(O)CC(N)CN(C)C | addition of water to the C=C bond | -0.553 | -0.029 |
| C=CCC(N)CN(C)C + water (O) → CN(C)CC(N)CCCO | addition of water to the C=C bond | -0.339 | 0.140 |
| CC(=O)NC(CCl)C(=O)NCC(=O)O → C=C(NC(C)=O)C(=O)NCC(=O)O + hydrogen chloride (Cl) | loss of hydrogen chloride | 0.467 | -0.046 |
| CC(=O)NC(CCl)C(=O)NCC(=O)O + methylamine (CN) → CNC(=O)CNC(=O)C(CCl)NC(C)=O + water (O) | condensation of the acid with methylamine | -0.351 | -0.326 |
| CC(=O)NC(CCl)C(=O)NCC(=O)O → CNC(=O)C(CCl)NC(C)=O + carbon dioxide (O=C=O) | loss of carbon dioxide | -0.283 | -0.824 |
| CC(=O)NC(CCl)C(=O)NCC(=O)O + chlorine (ClCl) → CC(=O)NC(CCl)C(=O)NC(Cl)C(=O)O + hydrogen chloride (Cl) | chlorination of a saturated carbon | -1.073 | -1.078 |
| CC#CC(C)OC(C)=O + water (O) → CC#CC(C)O + acetic acid (CC(=O)O) | hydrolysis of the C(=O)-O bond | 0.124 | 0.063 |
| CC#CC(C)OC(C)=O + methane (C) → CC#CC + ethyl acetate (CCOC(C)=O) | exchange of groups with methane | 0.086 | 0.028 |
| CC#CC(C)OC(C)=O + chlorine (ClCl) → CC#CC(CCl)OC(C)=O + hydrogen chloride (Cl) | chlorination of a saturated carbon | -1.164 | -1.143 |
| CC#CC(C)OC(C)=O + chlorine (ClCl) → CC(=O)OC(C)C#CCCl + hydrogen chloride (Cl) | chlorination of a saturated carbon | -1.040 | -0.996 |